Bonds broken and formed, calculated (isolated molecules, 298.15 K, bond dissociation enthalpies in kcal/mol, from a machine-learned potential, ±0.6 kcal/mol)

C=CC(OC=N)c1ccc(OC)cc1 + CCl → C + C=CC(Cl)(OC=N)c1ccc(OC)cc1: ΔH -3.5 kcal/mol
  broken: H-C in C=CC(OC=N)c1ccc(OC)cc1 82.3, C-Cl in CCl 83.6
  formed: H-C in C 104.7, C-Cl in C=CC(Cl)(OC=N)c1ccc(OC)cc1 64.7

C=CC(OC=N)c1ccccc1 + ClCl → C=CC(Cl)OC=N + Clc1ccccc1: ΔH -20.7 kcal/mol
  broken: C-C in C=CC(OC=N)c1ccccc1 86.3, Cl-Cl in ClCl 57.8
  formed: C-Cl in C=CC(Cl)OC=N 67.9, C-Cl in Clc1ccccc1 96.9